Enthalpies of homolysis (computed, isolated molecules, 298.15 K, some bonds left out, ±2 kJ/mol):

C=Cc1c(F)cccc1Cc1ccccc1

bond: radicals formed | enthalpy of homolysis (kJ/mol)
- C-C: vinyl radical ([CH]=C) + Fc1[c]c(Cc2ccccc2)ccc1 | 488
- C-F: C=Cc1[c]cccc1Cc1ccccc1 + fluorine atom ([F]) | 522
- C-C: C=Cc1[c]cccc1F + benzyl radical ([CH2]c1ccccc1) | 373
- C-C: [CH2]c1cccc(F)c1C=C + phenyl radical ([c]1ccccc1) | 381
- C-H: [CH]=Cc1c(F)cccc1Cc1ccccc1 + hydrogen atom ([H]) | 466
- C-H: C=[C]c1c(F)cccc1Cc1ccccc1 + hydrogen atom ([H]) | 423
- C-H: C=Cc1c(F)[c]ccc1Cc1ccccc1 + hydrogen atom ([H]) | 482
- C-H: C=Cc1c(F)c[c]cc1Cc1ccccc1 + hydrogen atom ([H]) | 474
- C-H: C=Cc1c(Cc2ccccc2)[c]ccc1F + hydrogen atom ([H]) | 474
- C-H: C=Cc1c(F)cccc1[CH]c1ccccc1 + hydrogen atom ([H]) | 357
- C-H: C=Cc1c(F)cccc1Cc1[c]cccc1 + hydrogen atom ([H]) | 472
- C-H: C=Cc1c(F)cccc1Cc1c[c]ccc1 + hydrogen atom ([H]) | 471
- C-H: C=Cc1c(F)cccc1Cc1cc[c]cc1 + hydrogen atom ([H]) | 473

CC#CC=C(C)Cl

- C-C: methyl radical ([CH3]) + [C]#CC=C(C)Cl | 509
- C-C: [C]#CC + [CH]=C(C)Cl | 582
- C-C: CC#CC=[C]Cl + methyl radical ([CH3]) | 433
- C-Cl: C[C]=CC#CC + chlorine atom ([Cl]) | 400
- C-H: [CH2]C#CC=C(C)Cl + hydrogen atom ([H]) | 365
- C-H: CC#C[C]=C(C)Cl + hydrogen atom ([H]) | 427
- C-H: [CH2]C(Cl)=CC#CC + hydrogen atom ([H]) | 358

CCc1ccc(N=[N+]=[N-])o1

- C-C: methyl radical ([CH3]) + [CH2]c1ccc(N=[N+]=[N-])o1 | 305
- C-C: ethyl radical ([CH2]C) + [N-]=[N+]=Nc1cc[c]o1 | 472
- C-N: CCc1cc[c]o1 + [N]=[N+]=[N-] | 393
- C-H: [CH2]Cc1ccc(N=[N+]=[N-])o1 + hydrogen atom ([H]) | 428
- C-H: C[CH]c1ccc(N=[N+]=[N-])o1 + hydrogen atom ([H]) | 347
- C-H: CCc1[c]cc(N=[N+]=[N-])o1 + hydrogen atom ([H]) | 502
- C-H: CCc1c[c]c(N=[N+]=[N-])o1 + hydrogen atom ([H]) | 508

CC(=O)C=NOC(=O)C[Si](C)(C)C

- C-C: methyl radical ([CH3]) + C[Si](C)(C)CC(=O)ON=C[C]=O | 372
- C-C: acetyl radical (C[C]=O) + [CH]=NOC(=O)C[Si](C)(C)C | 374
- N-O: CC(=O)C=[N] + C[Si](C)(C)CC([O])=O | 210
- C-O: CC(=O)C=N[O] + C[Si](C)(C)C[C]=O | 298
- C-C: CC(=O)C=NO[C]=O + [CH2][Si](C)(C)C | 394
- C-Si: [CH2]C(=O)ON=CC(C)=O + C[Si](C)C | 380
- C-Si: CC(=O)C=NOC(=O)C[Si](C)C + methyl radical ([CH3]) | 390
- C-H: [CH2]C(=O)C=NOC(=O)C[Si](C)(C)C + hydrogen atom ([H]) | 401
- C-H: CC(=O)[C]=NOC(=O)C[Si](C)(C)C + hydrogen atom ([H]) | 440
- C-H: CC(=O)C=NOC(=O)[CH][Si](C)(C)C + hydrogen atom ([H]) | 404
- C-H: [CH2][Si](C)(C)CC(=O)ON=CC(C)=O + hydrogen atom ([H]) | 425

O=C(O)CC=[O+][O-]

- C-O: O=[C]CC=[O+][O-] + hydroxyl radical ([OH]) | 472
- C-C: O=[C]O + [CH2]C=[O+][O-] | 250
- O-H: [O]C(=O)CC=[O+][O-] + hydrogen atom ([H]) | 481
- C-H: O=C(O)[CH]C=[O+][O-] + hydrogen atom ([H]) | 285
- C-H: O=C(O)C[C]=[O+][O-] + hydrogen atom ([H]) | 449

[SiH3]c1ccon1

- C-Si: [SiH3] + [c]1ccon1 | 432
- Si-H: [SiH2]c1ccon1 + hydrogen atom ([H]) | 380
- C-H: [SiH3]c1c[c]on1 + hydrogen atom ([H]) | 494

NCN1CCC(Cc2ccccc2)CC1

- C-N: amino radical ([NH2]) + [CH2]N1CCC(Cc2ccccc2)CC1 | 336
- C-N: [CH2]N + c1ccc(CC2CC[N]CC2)cc1 | 322
- C-C: NCN1CC[CH]CC1 + benzyl radical ([CH2]c1ccccc1) | 326
- C-C: [CH2]C1CCN(CN)CC1 + phenyl radical ([c]1ccccc1) | 434
- N-H: [NH]CN1CCC(Cc2ccccc2)CC1 + hydrogen atom ([H]) | 420
- C-H: N[CH]N1CCC(Cc2ccccc2)CC1 + hydrogen atom ([H]) | 387
- C-H: NCN1[CH]CC(Cc2ccccc2)CC1 + hydrogen atom ([H]) | 386
- C-H: NCN1C[CH]C(Cc2ccccc2)CC1 + hydrogen atom ([H]) | 421
- C-H: NCN1CC[C](Cc2ccccc2)CC1 + hydrogen atom ([H]) | 409
- C-H: NCN1CCC([CH]c2ccccc2)CC1 + hydrogen atom ([H]) | 371
- C-H: NCN1CCC(Cc2[c]cccc2)CC1 + hydrogen atom ([H]) | 470
- C-H: NCN1CCC(Cc2c[c]ccc2)CC1 + hydrogen atom ([H]) | 470
- C-H: NCN1CCC(Cc2cc[c]cc2)CC1 + hydrogen atom ([H]) | 472

Fc1c[nH]c2cc(Cl)ccc12

- C-F: fluorine atom ([F]) + Clc1ccc2[c]c[nH]c2c1 | 533
- C-Cl: Fc1c[nH]c2c[c]ccc12 + chlorine atom ([Cl]) | 406
- C-H: Fc1[c][nH]c2cc(Cl)ccc12 + hydrogen atom ([H]) | 507
- N-H: FC1=C[N]c2cc(Cl)ccc21 + hydrogen atom ([H]) | 369
- C-H: Fc1c[nH]c2[c]c(Cl)ccc12 + hydrogen atom ([H]) | 484
- C-H: Fc1c[nH]c2cc(Cl)[c]cc12 + hydrogen atom ([H]) | 481
- C-H: Fc1c[nH]c2cc(Cl)c[c]c12 + hydrogen atom ([H]) | 478